Bond dissociation enthalpies (calculated, isolated molecules, 298.15 K, some bonds left out, from a machine-learned potential, ±2 kJ/mol)

CC(=O)OCCP(C)C

bond	radicals formed	bond dissociation enthalpy (kJ/mol)
C-O	C[C]=O (acetyl radical) + CP(C)CC[O]	419.4
C-H	[CH2]C(=O)OCCP(C)C + [H] (hydrogen atom)	412.0
C-H	[CH2]P(C)CCOC(C)=O + [H] (hydrogen atom)	406.9
C-H	CC(=O)O[CH]CP(C)C + [H] (hydrogen atom)	404.9
C-H	CC(=O)OC[CH]P(C)C + [H] (hydrogen atom)	403.9
C-C	[CH3] (methyl radical) + CP(C)CCO[C]=O	393.8
C-O	CC([O])=O + [CH2]CP(C)C	367.0
C-C	[CH2]OC(C)=O + [CH2]P(C)C	352.6
C-P	C[P]CCOC(C)=O + [CH3] (methyl radical)	312.3
C-P	[CH2]COC(C)=O + C[P]C	308.8

CC(=O)OCC[SiH3]

bond	radicals formed	bond dissociation enthalpy (kJ/mol)
C-O	C[C]=O (acetyl radical) + [O]CC[SiH3]	423.5
C-H	[CH2]C(=O)OCC[SiH3] + [H] (hydrogen atom)	412.1
C-H	CC(=O)OC[CH][SiH3] + [H] (hydrogen atom)	410.0
C-H	CC(=O)O[CH]C[SiH3] + [H] (hydrogen atom)	404.6
C-C	[CH3] (methyl radical) + O=[C]OCC[SiH3]	393.7
Si-H	CC(=O)OCC[SiH2] + [H] (hydrogen atom)	387.0
C-O	CC([O])=O + [CH2]C[SiH3]	364.6
C-Si	[CH2]COC(C)=O + [SiH3]	364.0
C-C	[CH2]OC(C)=O + [CH2][SiH3]	363.7

CC(=O)OCC[Si](C)(C)C

bond	radicals formed	bond dissociation enthalpy (kJ/mol)
C-H	[CH2][Si](C)(C)CCOC(C)=O + [H] (hydrogen atom)	423.2
C-O	C[C]=O (acetyl radical) + C[Si](C)(C)CC[O]	421.6
C-H	CC(=O)OC[CH][Si](C)(C)C + [H] (hydrogen atom)	414.1
C-H	[CH2]C(=O)OCC[Si](C)(C)C + [H] (hydrogen atom)	412.0
C-H	CC(=O)O[CH]C[Si](C)(C)C + [H] (hydrogen atom)	402.3
C-C	[CH3] (methyl radical) + C[Si](C)(C)CCO[C]=O	391.9
C-Si	CC(=O)OCC[Si](C)C + [CH3] (methyl radical)	389.0
C-Si	[CH2]COC(C)=O + C[Si](C)C	384.0
C-C	[CH2]OC(C)=O + [CH2][Si](C)(C)C	365.8
C-O	CC([O])=O + [CH2]C[Si](C)(C)C	365.3

COC(=O)CCOC(C)=O

bond	radicals formed	bond dissociation enthalpy (kJ/mol)
C-O	C[O] (methoxy radical) + CC(=O)OCC[C]=O	422.1
C-O	COC(=O)CC[O] + C[C]=O (acetyl radical)	419.2
C-H	[CH2]OC(=O)CCOC(C)=O + [H] (hydrogen atom)	416.9
C-H	COC(=O)C[CH]OC(C)=O + [H] (hydrogen atom)	413.7
C-H	[CH2]C(=O)OCCC(=O)OC + [H] (hydrogen atom)	412.6
C-H	COC(=O)[CH]COC(C)=O + [H] (hydrogen atom)	401.6
C-C	COC(=O)CCO[C]=O + [CH3] (methyl radical)	395.5
C-C	CO[C]=O + [CH2]COC(C)=O	395.0
C-O	[CH2]CC(=O)OC + CC([O])=O	371.5
C-O	[CH3] (methyl radical) + CC(=O)OCCC([O])=O	368.7
C-C	[CH2]C(=O)OC + [CH2]OC(C)=O	358.6

CSCCOC(C)=O

bond	radicals formed	bond dissociation enthalpy (kJ/mol)
C-O	CSCC[O] + C[C]=O (acetyl radical)	419.6
C-H	[CH2]C(=O)OCCSC + [H] (hydrogen atom)	413.7
C-H	CSC[CH]OC(C)=O + [H] (hydrogen atom)	407.8
C-C	CSCCO[C]=O + [CH3] (methyl radical)	397.1
C-H	[CH2]SCCOC(C)=O + [H] (hydrogen atom)	393.4
C-H	CS[CH]COC(C)=O + [H] (hydrogen atom)	388.7
C-O	[CH2]CSC + CC([O])=O	371.2
C-C	[CH2]SC + [CH2]OC(C)=O	344.3
C-S	C[S] + [CH2]COC(C)=O	311.0
C-S	[CH3] (methyl radical) + CC(=O)OCC[S]	310.5

CC(=O)OCB(O)O

bond	radicals formed	bond dissociation enthalpy (kJ/mol)
O-H	CC(=O)OCB([O])O + [H] (hydrogen atom)	494.7
C-B	[CH2]OC(C)=O + O[B]O	428.0
C-H	[CH2]C(=O)OCB(O)O + [H] (hydrogen atom)	411.2
C-O	C[C]=O (acetyl radical) + [O]CB(O)O	406.2
C-C	[CH3] (methyl radical) + O=[C]OCB(O)O	398.4
C-H	CC(=O)O[CH]B(O)O + [H] (hydrogen atom)	383.2
C-O	CC([O])=O + [CH2]B(O)O	349.6